Calculated vibrations (isolated molecules, harmonic):

COC(=O)[C@@H]1CCN[C@@H]1C, C7H13NO2

Frequencies (harmonic, cm-1): 44, 56, 120, 162, 180, 212, 230, 253, 318, 338, 384, 489, 587, 683, 717, 784, 820, 864, 872, 902, 925, 941, 1008, 1045, 1054, 1091, 1103, 1154, 1172, 1185, 1205, 1216, 1231, 1256, 1296, 1315, 1324, 1357, 1376, 1414, 1426, 1480, 1485, 1492, 1496, 1505, 1507, 1512, 1517, 1774, 3024, 3037, 3054, 3065, 3075, 3107, 3111, 3117, 3134, 3134, 3146, 3180, 3490
Zero-point energy: 126.6 kcal/mol
Entropy at 298.15 K (vibrations below 60 cm^-1 counted as 60): 418.9 J/(mol K)
Rotational constants (GHz): 2.314, 1.014, 0.863

CC(=O)O/N=C/c1ccnnc1CC(C)C, C11H15N3O2

Frequencies (harmonic, cm-1): 19, 36, 44, 62, 70, 80, 88, 108, 172, 204, 225, 240, 243, 257, 306, 326, 376, 390, 425, 436, 489, 500, 565, 592, 634, 652, 671, 784, 817, 847, 878, 889, 899, 934, 961, 969, 973, 980, 981, 1006, 1024, 1063, 1069, 1095, 1120, 1152, 1191, 1204, 1213, 1222, 1260, 1287, 1315, 1370, 1371, 1378, 1402, 1406, 1410, 1427, 1471, 1481, 1487, 1489, 1493, 1502, 1511, 1514, 1584, 1620, 1664, 1855, 3010, 3028, 3035, 3040, 3067, 3097, 3102, 3110, 3113, 3119, 3143, 3151, 3184, 3197, 3215
Zero-point energy: 157.8 kcal/mol
Entropy at 298.15 K (vibrations below 60 cm^-1 counted as 60): 553.9 J/(mol K)
Rotational constants (GHz): 0.713, 0.290, 0.218

CC(=O)O/N=C\c1ccnnc1CC(C)C, C11H15N3O2

Frequencies (harmonic, cm-1): 18, 40, 46, 68, 70, 102, 132, 165, 193, 216, 227, 235, 262, 265, 305, 376, 393, 411, 428, 481, 513, 550, 555, 570, 608, 653, 705, 786, 795, 845, 868, 881, 898, 918, 934, 935, 972, 979, 980, 1001, 1039, 1061, 1068, 1097, 1125, 1152, 1195, 1205, 1212, 1243, 1260, 1285, 1316, 1365, 1371, 1380, 1405, 1409, 1410, 1427, 1460, 1471, 1483, 1489, 1493, 1501, 1511, 1515, 1585, 1619, 1673, 1844, 3016, 3029, 3033, 3036, 3075, 3097, 3103, 3109, 3114, 3117, 3152, 3183, 3185, 3199, 3246
Zero-point energy: 158.3 kcal/mol
Entropy at 298.15 K (vibrations below 60 cm^-1 counted as 60): 539.1 J/(mol K)
Rotational constants (GHz): 0.699, 0.333, 0.253

N#C[C@@H]1SCC[C@H]1C(F)F, C6H7F2NS

Frequencies (harmonic, cm-1): 57, 75, 131, 140, 160, 234, 320, 402, 417, 456, 514, 557, 580, 676, 706, 756, 880, 920, 941, 989, 1007, 1074, 1093, 1127, 1141, 1157, 1188, 1234, 1286, 1300, 1311, 1351, 1361, 1399, 1457, 1496, 1513, 2288, 3071, 3075, 3084, 3104, 3106, 3126, 3140
Zero-point energy: 79.2 kcal/mol
Entropy at 298.15 K (vibrations below 60 cm^-1 counted as 60): 408.0 J/(mol K)
Rotational constants (GHz): 1.578, 0.884, 0.751

CN(C)c1ccc(Cc2ccccc2)s1, C13H15NS

Frequencies (harmonic, cm-1): 12, 24, 39, 52, 114, 160, 199, 217, 236, 255, 293, 328, 370, 385, 410, 443, 465, 513, 539, 588, 613, 628, 673, 692, 710, 745, 771, 776, 821, 858, 864, 916, 939, 948, 987, 1004, 1018, 1049, 1056, 1082, 1099, 1124, 1150, 1167, 1173, 1175, 1198, 1212, 1226, 1236, 1283, 1314, 1342, 1352, 1369, 1383, 1447, 1470, 1477, 1490, 1495, 1500, 1506, 1518, 1532, 1566, 1604, 1634, 1653, 2974, 2983, 3032, 3076, 3092, 3094, 3135, 3138, 3169, 3171, 3185, 3194, 3198, 3206, 3234
Zero-point energy: 156.4 kcal/mol
Entropy at 298.15 K (vibrations below 60 cm^-1 counted as 60): 499.9 J/(mol K)
Rotational constants (GHz): 1.199, 0.276, 0.258